**Geometry, computed (gas phase, Å, at the energy minimum)**

37
C14H15N5O3
H 0.78 -2.45 0.71
C 3.41 -0.81 -1.15
H 2.35 0.34 0.31
N -0.78 0.87 -0.55
H 3.82 -1.49 -0.41
C 3.18 -0.09 -3.43
N 0.62 -1.07 1.95
H -0.62 0.92 -2.71
C 2.58 0.23 -0.74
C 3.71 -0.97 -2.50
O 0.23 2.21 0.98
H 4.35 -1.78 -2.82
H 3.41 -0.21 -4.48
H -1.82 1.15 2.15
H 1.75 3.05 -0.78
H 0.62 2.67 -2.08
H 1.94 1.63 -3.76
C -1.14 0.53 -1.86
H -2.74 -0.81 -2.53
C -2.18 -0.33 -1.74
H -4.12 -2.37 3.33
N -4.08 -1.49 3.81
C 0.18 1.81 -0.16
H -4.26 -1.55 4.80
N -2.48 -0.55 -0.41
C -1.63 0.17 0.28
C -0.18 -0.15 2.32
C 1.16 2.25 -1.22
H 0.19 0.46 3.14
C -1.56 0.16 1.77
H -3.06 -1.27 1.53
C -3.02 -0.65 3.51
N -2.53 -0.80 2.25
C 2.05 1.11 -1.67
O 0.08 -1.83 0.89
C 2.35 0.94 -3.02
O -2.58 0.16 4.30

Structure: NC(=O)N[C@@H](/C=N\O)c1nccn1C(=O)Cc1ccccc1

32
C8H11FN8O4
H 1.42 -0.87 -1.46
H -0.26 -2.96 0.75
O 0.98 -3.07 2.40
H 0.29 -2.60 2.90
H 1.96 -1.13 1.15
N -1.02 -0.72 0.02
C 0.77 -2.77 1.05
H -3.73 0.61 -1.06
N -0.31 2.62 -3.38
N 0.18 1.40 -3.36
C 0.53 0.84 -2.18
F -0.30 3.56 -0.08
C -2.09 0.14 0.01
H -0.43 0.94 2.61
O -2.21 1.01 0.85
O 2.06 0.88 2.13
N 0.97 -0.44 -2.26
N -0.48 3.33 -2.28
H -0.77 -1.18 -0.85
H 1.24 -0.76 -3.18
C 0.40 1.52 -0.97
N -3.02 -0.09 -0.96
N 1.12 -1.41 0.66
C -0.40 -0.10 2.28
C 0.79 0.94 0.33
H -2.82 -0.67 -1.75
C -0.12 2.79 -1.13
H 1.44 -3.44 0.50
O -0.75 -1.01 2.98
C 0.12 -0.35 0.83
N 1.73 1.55 0.94
H 2.71 1.46 2.52

Structure: NC(=O)N[C@@](C=O)(NCO)/C(=N\O)c1c(N)nnnc1F

32
C8H9ClF3N7O4
N -1.00 2.98 -0.70
C 0.59 -2.11 0.06
F 1.45 1.06 -1.42
N 1.29 -2.33 2.39
Cl -0.47 -3.58 0.05
C -2.60 3.09 1.21
N -1.42 -1.04 1.05
H 2.21 -1.76 -3.46
O 2.78 -2.81 0.73
N 0.07 0.40 0.29
H 0.31 -2.24 2.60
F 2.31 0.17 0.33
O -2.85 4.25 1.03
C 1.34 0.95 -0.11
H -3.10 1.36 1.80
N -1.89 0.24 1.23
H 1.90 -2.71 3.09
N 1.24 -1.92 -1.18
H -1.13 3.98 -0.75
C 0.51 -1.60 -2.31
H -1.70 2.56 -1.30
C -1.24 2.57 0.68
H -0.50 3.07 1.30
C -1.03 1.09 0.77
C 1.68 -2.46 1.10
C -0.26 -0.93 0.46
H 2.11 -2.41 -1.24
F 1.50 2.15 0.44
N 1.20 -1.75 -3.48
O -3.42 2.28 1.86
H 0.78 -1.32 -4.28
O -0.64 -1.22 -2.25

Structure: NC(=O)N[C@@](Cl)(C(N)=O)c1nnc([C@@H](N)C(=O)O)n1C(F)(F)F